**Bond strengths of CCCC(=O)NCC#N, calculated (isolated molecules, 298.15 K, machine-learned potential, ±0.5 kcal/mol)**

| bond | radicals formed | bond dissociation enthalpy (kcal/mol) |
| --- | --- | --- |
| C-H | CCCC(=O)N[CH]C#N + hydrogen atom ([H]) | 84.5 |
| C-N | CCCC([NH])=O + [CH2]C#N | 85.3 |
| C-C | ethyl radical ([CH2]C) + [CH2]C(=O)NCC#N | 86.1 |
| C-C | [CH2]CC + N#CCN[C]=O | 89.7 |
| C-C | methyl radical ([CH3]) + [CH2]CC(=O)NCC#N | 89.8 |
| C-H | CC[CH]C(=O)NCC#N + hydrogen atom ([H]) | 94.4 |
| C-N | CCC[C]=O + N#CC[NH] | 96.6 |
| C-H | C[CH]CC(=O)NCC#N + hydrogen atom ([H]) | 99.4 |
| C-H | [CH2]CCC(=O)NCC#N + hydrogen atom ([H]) | 101.9 |
| N-H | CCCC(=O)[N]CC#N + hydrogen atom ([H]) | 108.6 |
| C-C | [CH2]NC(=O)CCC + [C]#N | 110.3 |